**Conformers, computed (isolated molecules, atoms numbered as in the SMILES, hydrogens last, ±0.1 kcal/mol)**

CC(=O)NCC(=O)/C=C\[Si](C)(C)C

conformer,shape,ΔE (kcal/mol)
1,C1-C2-N4-C5 179°; C2-N4-C5-C6 180°; N4-C5-C6-O7 1°; C5-C6-C8-C9 179°; C8-C9-Si10-C11 -63°,0.00
2,C1-C2-N4-C5 178°; C2-N4-C5-C6 -177°; N4-C5-C6-O7 -1°; C5-C6-C8-C9 -178°; C8-C9-Si10-C11 179°,0.01
3,C1-C2-N4-C5 178°; C2-N4-C5-C6 100°; N4-C5-C6-O7 126°; C5-C6-C8-C9 175°; C8-C9-Si10-C11 -176°,2.45
4,C1-C2-N4-C5 -178°; C2-N4-C5-C6 -102°; N4-C5-C6-O7 -123°; C5-C6-C8-C9 -173°; C8-C9-Si10-C11 58°,2.46
5,C1-C2-N4-C5 0°; C2-N4-C5-C6 -180°; N4-C5-C6-O7 1°; C5-C6-C8-C9 -179°; C8-C9-Si10-C11 -65°,3.95

NCC1=C[C@H]1C(F)(F)F

conformer,shape,ΔE (kcal/mol)
1,H10-N1-C2-C3 -61°; N1-C2-C3-C4 -122°; C4-C5-C6-F7 -92°,0.00
2,H10-N1-C2-C3 58°; N1-C2-C3-C4 -1°; C4-C5-C6-F7 -93°,0.13
3,H10-N1-C2-C3 -57°; N1-C2-C3-C4 126°; C4-C5-C6-F7 151°,0.55
4,H10-N1-C2-C3 -64°; N1-C2-C3-C4 -1°; C4-C5-C6-F7 -89°,0.84
5,H10-N1-C2-C3 -180°; N1-C2-C3-C4 -137°; C4-C5-C6-F7 -80°,1.54

C=Cc1nnn(B(O)OC(N)=O)c1C(C)(C)[C@H](B(O)O)C(=C)C=O

conformer,shape,ΔE (kcal/mol)
1,C1-C2-C3-N4 10°; N5-N6-B7-O8 139°; N6-B7-O8-H28 165°; N6-B7-O9-C10 -29°; B7-O9-C10-N11 142°; hydrogen bond O20-H···O12 1.80 Å,0.00
2,C1-C2-C3-N4 -2°; N5-N6-B7-O8 -115°; N6-B7-O8-H28 178°; N6-B7-O9-C10 -174°; B7-O9-C10-N11 176°; hydrogen bond O8-H···O12 1.82 Å; hydrogen bond O19-H···O24 1.78 Å,1.41
3,C1-C2-C3-N4 21°; N5-N6-B7-O8 -3°; N6-B7-O8-H28 1°; N6-B7-O9-C10 -172°; B7-O9-C10-N11 -21°; hydrogen bond O8-H···N5 2.02 Å; hydrogen bond N11-H···O8 1.98 Å,4.04
4,C1-C2-C3-N4 -5°; N5-N6-B7-O8 117°; N6-B7-O8-H28 -178°; N6-B7-O9-C10 174°; B7-O9-C10-N11 -175°; hydrogen bond O8-H···O12 1.84 Å,4.35
5,C1-C2-C3-N4 -7°; N5-N6-B7-O8 -120°; N6-B7-O8-H28 178°; N6-B7-O9-C10 -173°; B7-O9-C10-N11 173°; hydrogen bond O8-H···O12 1.83 Å,8.94

C[C@H](C(=O)O)C1CC1

conformer,shape,ΔE (kcal/mol)
1,C1-C2-C3-O4 -92°; C2-C3-O5-H13 -177°; C1-C2-C6-C7 -85°,0.00
2,C1-C2-C3-O4 -40°; C2-C3-O5-H13 179°; C1-C2-C6-C7 78°,0.74
3,C1-C2-C3-O4 -16°; C2-C3-O5-H13 177°; C1-C2-C6-C7 49°,0.88
4,C1-C2-C3-O4 149°; C2-C3-O5-H13 -179°; C1-C2-C6-C7 84°,1.64
5,C1-C2-C3-O4 -116°; C2-C3-O5-H13 -179°; C1-C2-C6-C7 -48°,1.88

C=Cc1ccccc1OC

conformer,shape,ΔE (kcal/mol)
1,C1-C2-C3-C4 24°; C7-C8-O9-C10 0°,0.00
2,C1-C2-C3-C4 22°; C7-C8-O9-C10 -94°,2.27
3,C1-C2-C3-C4 -165°; C7-C8-O9-C10 -95°,3.04

C[C@H]1CC[C@H]2C[C@H](C(F)(F)F)S[C@@H](Oc3nc[nH]n3)C[C@H]21

conformer,shape,ΔE (kcal/mol)
1,C6-C7-C8-F9 173°; S12-C13-O14-C15 -68°; C13-O14-C15-N16 -23°,0.00
2,C6-C7-C8-F9 177°; S12-C13-O14-C15 -67°; C13-O14-C15-N16 -21°,0.77
3,C6-C7-C8-F9 59°; S12-C13-O14-C15 54°; C13-O14-C15-N16 30°,1.74